Conformers, computed (isolated molecules, atoms numbered as in the SMILES, hydrogens last, ±0.4 kJ/mol):

c1ncc2c(n1)[C@H]1NCC[C@@H]21:

conformer: shape; energy above the lowest (kJ/mol)
- 1: differs in other angles; 0.00
- 2: differs in other angles; 16.84

c1ncc2c(n1)[C@H]1NCCCC[C@@H]1C[C@H]2CC1CC1:

conformer: shape | energy above the lowest (kJ/mol)
- 1: C14-C15-C16-C17 -174°; C15-C16-C17-C18 -90°; hydrogen bond N8-H···N6 2.26 Å | 0.00
- 2: C14-C15-C16-C17 -60°; C15-C16-C17-C18 163°; hydrogen bond N8-H···N6 2.23 Å | 0.28
- 3: C14-C15-C16-C17 -60°; C15-C16-C17-C18 -77°; hydrogen bond N8-H···N6 2.24 Å | 1.46
- 4: C14-C15-C16-C17 -63°; C15-C16-C17-C18 -148°; hydrogen bond N8-H···N6 2.15 Å | 10.02
- 5: C14-C15-C16-C17 -56°; C15-C16-C17-C18 -80° | 10.26

c1ncc2c(n1)C[C@H]1CCCC[C@H]1C2:

- 1: C7 on C8 axial; C14 on C13 equatorial | 0.00
- 2: C7 on C8 equatorial; C14 on C13 axial | 0.55
- 3: differs in other angles | 22.68

c1ncc2c(n1)C[C@H]1CCCC[C@@H]21:

- 1: C7 on C8 equatorial; C4 on C13 axial | 0.00
- 2: C7 on C8 axial; C4 on C13 equatorial | 1.88
- 3: differs in other angles | 14.21